Geometry (computed, gas phase, Å, at the energy minimum)

**O=S(=O)(Nc1ncsn1)[C@H]1CNCS1, C5H8N4O2S3**

Rotational constants (GHz): 1.016, 0.333, 0.302

22
C5H8N4O2S3
O -0.226 2.335 0.137
S -0.565 1.153 -0.592
O -1.007 1.225 -1.941
N -1.743 0.453 0.324
C -2.264 -0.810 0.103
N -3.158 -1.283 1.023
C -3.531 -2.470 0.625
S -2.784 -2.942 -0.829
N -1.928 -1.539 -0.933
C 0.827 0.021 -0.551
C 2.078 0.779 -1.062
N 2.683 1.472 0.057
C 2.762 0.547 1.147
S 1.224 -0.519 1.114
H -1.782 0.784 1.276
H -4.241 -3.081 1.159
H 0.543 -0.813 -1.188
H 1.829 1.475 -1.860
H 2.776 0.037 -1.451
H 2.079 2.244 0.315
H 2.821 1.056 2.103
H 3.608 -0.125 1.024

**c1ncc2c(n1)CC[C@H]1SCC[C@H]1C2, C11H14N2S**

Rotational constants (GHz): 1.447, 0.424, 0.357

28
C11H14N2S
C 3.406 1.800 0.763
N 3.532 0.651 1.418
C 2.576 -0.251 1.177
C 1.515 -0.024 0.314
C 1.490 1.225 -0.315
N 2.439 2.138 -0.092
C 0.366 1.600 -1.230
C -0.959 1.722 -0.473
C -1.671 0.418 -0.119
S -2.307 -0.414 -1.624
C -2.234 -2.080 -0.885
C -1.869 -1.872 0.585
C -0.920 -0.676 0.651
C 0.450 -1.051 0.075
H 4.170 2.545 0.940
H 2.667 -1.200 1.695
H 0.617 2.555 -1.685
H 0.260 0.860 -2.027
H -1.650 2.318 -1.071
H -0.791 2.282 0.450
H -2.543 0.687 0.480
H -1.481 -2.668 -1.407
H -3.197 -2.571 -1.002
H -1.421 -2.772 1.009
H -2.772 -1.646 1.154
H -0.787 -0.354 1.688
H 0.765 -1.992 0.529
H 0.350 -1.232 -0.999

**c1ncc2c(n1)CC[C@H]1SCC[C@@H]1C2, C11H14N2S**

Rotational constants (GHz): 1.449, 0.386, 0.327

28
C11H14N2S
C -2.202 1.531 -2.892
N -2.860 1.924 -1.806
C -2.484 1.330 -0.672
C -1.487 0.367 -0.598
C -0.874 0.026 -1.812
N -1.236 0.616 -2.957
C 0.215 -1.002 -1.913
C 1.488 -0.653 -1.132
C 1.342 -0.881 0.363
S 2.939 -0.666 1.222
C 2.180 0.026 2.732
C 0.675 -0.153 2.568
C 0.372 0.046 1.088
C -1.090 -0.222 0.725
H -2.480 2.003 -3.825
H -3.006 1.639 0.228
H -0.164 -1.968 -1.564
H 0.447 -1.104 -2.970
H 1.777 0.382 -1.320
H 2.298 -1.282 -1.504
H 1.011 -1.912 0.525
H 2.442 1.080 2.805
H 2.570 -0.493 3.604
H 0.123 0.549 3.195
H 0.384 -1.165 2.860
H 0.621 1.078 0.820
H -1.735 0.206 1.495
H -1.266 -1.303 0.734

**COc1ccc(/C(O)=C/C(=O)CN(C)C)cc1, C13H17NO3**

Rotational constants (GHz): 1.060, 0.182, 0.161

34
C13H17NO3
C -4.511 -4.100 1.527
O -3.320 -3.514 2.021
C -2.632 -2.711 1.175
C -3.017 -2.425 -0.131
C -2.225 -1.588 -0.911
C -1.053 -1.026 -0.410
C -0.248 -0.141 -1.261
O -0.683 -0.037 -2.510
C 0.861 0.543 -0.838
C 1.580 1.388 -1.746
O 1.246 1.546 -2.933
C 2.834 2.087 -1.259
N 2.832 2.381 0.161
C 1.889 3.447 0.457
C 4.165 2.755 0.601
C -0.680 -1.327 0.908
C -1.456 -2.156 1.691
H -5.242 -3.337 1.257
H -4.308 -4.733 0.663
H -4.902 -4.706 2.337
H -3.919 -2.840 -0.552
H -2.521 -1.366 -1.925
H -0.052 0.588 -2.964
H 1.211 0.476 0.177
H 3.664 1.410 -1.474
H 2.973 2.983 -1.881
H 2.150 4.383 -0.059
H 0.886 3.153 0.151
H 1.878 3.635 1.530
H 4.542 3.649 0.082
H 4.856 1.934 0.420
H 4.148 2.963 1.669
H 0.229 -0.918 1.323
H -1.172 -2.396 2.705

**COc1ccc(/C(O)=C\C(=O)CN(C)C)cc1, C13H17NO3**

Rotational constants (GHz): 1.137, 0.193, 0.175

34
C13H17NO3
C -4.965 -2.122 -2.462
O -3.677 -2.431 -2.961
C -2.640 -1.696 -2.490
C -2.769 -0.641 -1.589
C -1.635 0.037 -1.159
C -0.371 -0.313 -1.622
C 0.835 0.417 -1.217
O 1.705 0.527 -2.256
C 1.162 0.952 -0.015
C 0.495 0.777 1.274
O -0.542 0.167 1.473
C 1.178 1.463 2.455
N 2.628 1.427 2.413
C 3.183 2.294 3.438
C 3.100 0.065 2.600
C -0.260 -1.357 -2.552
C -1.378 -2.050 -2.972
H -5.643 -2.827 -2.930
H -5.005 -2.241 -1.378
H -5.258 -1.104 -2.727
H -3.735 -0.340 -1.215
H -1.741 0.847 -0.456
H 2.517 0.930 -1.933
H 2.098 1.499 0.045
H 0.769 1.005 3.367
H 0.858 2.509 2.436
H 2.881 1.988 4.452
H 4.270 2.272 3.384
H 2.849 3.317 3.275
H 2.778 -0.353 3.566
H 4.188 0.047 2.561
H 2.716 -0.575 1.806
H 0.713 -1.624 -2.937
H -1.302 -2.866 -3.676